Electron affinities of radicals (computed, isolated molecules, 298.15 K, from a machine-learned potential, ±1.8 kJ/mol)

radical	anion	electron affinity (kJ/mol)
CC(C)C=CC[O]	CC(C)C=CC[O-]	188.4
CC(C)C=C[S]	CC(C)C=C[S-]	208.3
CC(C)C=Cc1ccc([NH])cc1	CC(C)C=Cc1ccc([NH-])cc1	170.3